Electron affinities of radicals, computed (gas phase, 298.15 K, machine-learned potential, ±0.5 kcal/mol)

radical: anion, electron affinity (kcal/mol)
COCC([CH]C#N)N=O: COCC([CH-]C#N)N=O, 50.6
COCC(N=O)c1ccc([NH])cc1: COCC(N=O)c1ccc([NH-])cc1, 47.2
COCCC([CH]C#N)N=O: COCCC([CH-]C#N)N=O, 52.3